# Geometry, calculated (gas phase, Å, at the energy minimum)

24
C8H12O4
H -1.02 -2.09 3.36
H -2.34 -2.64 -0.30
H 0.14 4.84 -2.64
C 0.31 2.73 -0.27
H 0.97 -2.83 0.57
C -0.18 -2.05 2.68
C 0.64 3.39 -1.58
H -0.70 0.24 0.23
H -2.09 -2.61 -2.14
C -1.68 -2.50 -1.14
H 0.27 -2.05 -1.80
O 1.49 3.04 -2.35
C 1.03 1.44 -0.06
H 0.55 3.46 0.51
H 2.11 1.44 -0.11
C 0.25 -2.03 0.38
C 0.38 0.31 0.18
H -0.77 2.60 -0.22
O -0.14 4.47 -1.80
H 0.44 -2.94 2.81
C -0.40 -2.20 -0.96
O -0.73 -2.01 1.37
O 1.06 -0.86 0.41
H 0.42 -1.16 2.88
SMILES: C=C[C@H](OC)O/C=C/CC(=O)O

24
C8H12O4
O -0.95 -1.45 -0.97
H -3.03 -3.07 1.78
C 1.44 2.13 0.63
H 1.95 0.45 2.02
C -0.36 -0.85 -2.12
H 1.78 2.88 1.34
C -2.47 -2.61 0.98
C 0.11 0.07 1.13
O -0.90 0.50 0.31
C -2.44 -1.28 0.86
C -1.70 -0.55 -0.22
H -2.97 -0.64 1.55
H 0.36 -0.08 -1.84
O 3.73 1.93 0.09
C 1.19 0.82 1.34
H 4.33 1.75 -0.64
H -1.94 -3.24 0.29
C 2.48 1.93 -0.43
H 0.53 2.47 0.15
H -1.14 -0.40 -2.75
H 0.14 -1.64 -2.66
O 2.27 1.76 -1.60
H -2.40 -0.01 -0.87
H -0.03 -0.89 1.61
SMILES: C=C[C@H](OC)O/C=C\CC(=O)O

8
C2H2N2O2
C 0.35 -0.99 0.96
O -0.31 0.68 -1.83
C -0.11 0.28 -0.59
O 0.04 0.18 1.52
H 0.62 -1.79 1.62
N 0.28 -1.01 -0.33
N -0.28 1.04 0.46
H -0.58 1.61 -1.81
SMILES: Oc1ncon1

16
C5H9NO
C -0.35 1.39 0.59
H -2.41 0.80 0.50
H 1.13 -2.34 0.03
C 0.68 -0.32 -0.62
H 0.30 1.94 1.27
N 0.16 0.04 0.49
C 1.20 -1.66 -0.82
H 2.14 -3.04 -2.11
H -0.37 1.90 -0.38
C 1.75 -2.05 -1.98
H 1.82 -1.36 -2.81
H -1.19 -0.07 2.36
O -1.72 0.72 2.46
C -1.74 1.34 1.19
H -2.13 2.34 1.33
H 0.75 0.37 -1.47
SMILES: C=C/C=N/CCO

17
C6H8BrClO
Br 0.29 -2.72 3.88
H 0.12 0.10 3.11
H 0.72 -1.02 -0.25
C 0.05 -0.49 2.21
H 0.03 -2.47 1.39
C -0.26 0.63 -1.21
Cl 2.42 0.88 -1.58
H 0.67 2.37 -2.04
H -1.06 -1.04 -0.14
H -1.28 1.35 -2.90
H -2.05 -0.09 -2.04
C -0.18 -0.40 -0.13
C 0.09 -1.82 2.24
C 0.83 1.65 -1.25
C -1.25 0.63 -2.10
H 0.94 2.15 -0.30
O -0.09 0.29 1.12
SMILES: C=C(CCl)CO/C=C/Br

17
C6H8BrClO
H 0.14 -2.08 -0.05
C 0.39 -1.18 0.51
C -2.70 0.56 0.39
O -0.79 -0.61 1.09
C -1.78 -0.39 0.21
H 1.90 0.26 -2.27
C 1.38 -0.46 -1.64
H 1.79 1.83 -0.50
C 1.38 1.15 0.23
H 1.13 -1.41 -2.08
Br -2.66 1.74 1.84
C 1.08 -0.18 -0.38
H 0.50 1.58 0.69
Cl 2.60 0.98 1.54
H -1.83 -1.04 -0.66
H -3.53 0.68 -0.29
H 1.02 -1.44 1.36
SMILES: C=C(CCl)CO/C=C\Br